**Calculated binding of pairs of molecules (isolated molecules, best geometry found, against the relaxed molecules far apart, ±0.4 kJ/mol)**

pair,energy gained on contact (kJ/mol),closest contact
NCO with CC=O,28.1,H···O 1.94 Å

15
NCO and CC=O, energy gained on contact 28.1 kJ/mol
N 0.946 -0.883 -2.545
C -0.373 -1.080 -2.007
O -0.503 -0.878 -0.609
H 1.615 -1.448 -2.040
H 1.231 0.083 -2.453
H -1.058 -0.427 -2.549
H -0.667 -2.112 -2.178
H -0.368 0.061 -0.422
C -0.236 0.405 2.441
C 0.030 1.656 1.670
O -0.016 1.745 0.463
H -1.044 0.591 3.151
H 0.649 0.159 3.029
H -0.490 -0.420 1.783
H 0.285 2.548 2.266